**Geometry and vibrations of C#COCn1cc([C@H](C)[C@H]2[C@H]3COC[C@@H]3CC[C@H]2C#N)cn1, C17H21N3O2, calculated (isolated molecules, Å, at the energy minimum)**

Harmonic vibrations (cm^-1): 20, 36, 48, 62, 82, 90, 103, 122, 131, 139, 162, 175, 196, 218, 237, 244, 258, 290, 325, 348, 353, 379, 391, 428, 444, 457, 489, 537, 542, 561, 572, 601, 626, 651, 663, 678, 718, 736, 771, 793, 823, 836, 885, 892, 894, 906, 932, 969, 973, 994, 999, 1004, 1019, 1033, 1052, 1071, 1084, 1093, 1102, 1110, 1116, 1125, 1138, 1153, 1182, 1193, 1201, 1210, 1230, 1246, 1265, 1272, 1292, 1305, 1314, 1324, 1336, 1340, 1345, 1363, 1373, 1382, 1385, 1395, 1401, 1404, 1415, 1416, 1422, 1432, 1440, 1480, 1492, 1499, 1503, 1505, 1518, 1528, 1535, 1618, 2225, 2286, 2977, 3007, 3013, 3015, 3017, 3025, 3044, 3058, 3058, 3063, 3083, 3087, 3095, 3105, 3115, 3118, 3148, 3178, 3247, 3251, 3474
Zero-point energy: 226.1 kcal/mol
Entropy at 298.15 K (vibrations below 60 cm^-1 counted as 60): 616.4 J/(mol K)
Rotational constants (GHz): 0.343, 0.275, 0.217

43
C#COCn1cc([C@H](C)[C@H]2[C@H]3COC[C@@H]3CC[C@H]2C#N)cn1 C17H21N3O2
C 2.405 2.972 1.269
C 2.770 2.675 0.163
O 3.182 2.315 -1.024
C 2.269 2.639 -2.092
N 0.992 2.048 -1.896
C 0.694 0.723 -1.857
C -0.610 0.610 -1.440
C -1.394 -0.656 -1.245
C -2.793 -0.521 -1.858
C -1.457 -1.220 0.202
C -0.233 -2.020 0.667
C 0.434 -3.035 -0.247
O 1.702 -3.296 0.358
C 1.993 -2.280 1.328
C 0.969 -1.185 1.100
C 0.613 -0.292 2.269
C -0.560 0.599 1.872
C -1.758 -0.234 1.368
C -2.893 0.653 1.107
N -3.778 1.377 0.929
C -1.027 1.955 -1.268
N -0.054 2.817 -1.522
H 2.103 3.278 2.238
H 2.124 3.714 -2.150
H 2.758 2.242 -2.975
H 1.427 -0.022 -2.118
H -0.885 -1.425 -1.829
H -3.386 0.246 -1.366
H -2.709 -0.256 -2.911
H -3.333 -1.465 -1.784
H -2.299 -1.919 0.182
H -0.554 -2.572 1.562
H 0.595 -2.637 -1.253
H -0.111 -3.975 -0.328
H 3.022 -1.952 1.186
H 1.892 -2.702 2.333
H 1.292 -0.561 0.265
H 0.341 -0.913 3.130
H 1.459 0.329 2.565
H -0.241 1.301 1.103
H -0.897 1.191 2.724
H -2.073 -0.867 2.205
H -1.993 2.323 -0.962